Conformers of CC(C)(C)[C@H]1c2ncc(OC(=O)n3nccn3)nc2CC[C@@H]1NO, computed (gas phase, atoms numbered as in the SMILES, hydrogens last, ±0.004 eV):

conformer	shape	energy above the lowest (eV)
1	C1-C2-C5-C6 -62°; C8-C9-O10-C11 -110°; C9-O10-C11-O12 9°; O10-C11-N13-N14 -177°; C21-C22-N23-O24 72°	0.000
2	C1-C2-C5-C6 59°; C8-C9-O10-C11 114°; C9-O10-C11-O12 -8°; O10-C11-N13-N14 178°; C21-C22-N23-O24 54°	0.021
3	C1-C2-C5-C6 82°; C8-C9-O10-C11 68°; C9-O10-C11-O12 2°; O10-C11-N13-N14 -180°; C21-C22-N23-O24 72°	0.025
4	C1-C2-C5-C6 -62°; C8-C9-O10-C11 -110°; C9-O10-C11-O12 8°; O10-C11-N13-N14 -177°; C21-C22-N23-O24 -75°	0.035